Calculated conformers (isolated molecules, atoms numbered as in the SMILES, hydrogens last, machine-learned potential, ±0.1 kcal/mol)

**CC(=O)N(C(F)F)[C@@](S)(C(N)=O)c1nnon1**

conformer: shape, energy above the lowest (kcal/mol)
- 1: C1-C2-N4-C5 30°; C2-N4-C5-F6 47°; C2-N4-C8-S9 156°; N4-C8-S9-H22 -64°; N4-C8-C10-N11 66°; hydrogen bond N11-H···O3 2.06 Å, 0.00
- 2: C1-C2-N4-C5 27°; C2-N4-C5-F6 -68°; C2-N4-C8-S9 153°; N4-C8-S9-H22 113°; N4-C8-C10-N11 66°; hydrogen bond N11-H···O3 1.99 Å, 0.09
- 3: C1-C2-N4-C5 24°; C2-N4-C5-F6 32°; C2-N4-C8-S9 175°; N4-C8-S9-H22 -68°; N4-C8-C10-N11 148°; hydrogen bond N11-H···N14 2.00 Å, 1.21
- 4: C1-C2-N4-C5 2°; C2-N4-C5-F6 -131°; C2-N4-C8-S9 -178°; N4-C8-S9-H22 163°; N4-C8-C10-N11 158°; hydrogen bond N11-H···N17 2.03 Å, 3.69

**CC(=O)N(C(F)F)[C@@H]1NCN[C@@H]1F**

- 1: C1-C2-N4-C5 -10°; C2-N4-C5-F6 62°; C2-N4-C8-N9 -149°, 0.00
- 2: C1-C2-N4-C5 -10°; C2-N4-C5-F6 -47°; C2-N4-C8-N9 -159°, 3.12
- 3: C1-C2-N4-C5 -10°; C2-N4-C5-F6 60°; C2-N4-C8-N9 -167°, 3.23
- 4: C1-C2-N4-C5 177°; C2-N4-C5-F6 118°; C2-N4-C8-N9 50°, 4.84
- 5: C1-C2-N4-C5 -5°; C2-N4-C5-F6 112°; C2-N4-C8-N9 -168°, 5.25

**CC(=O)N(C(N)=O)c1ccc(Br)o1**

- 1: C1-C2-N4-C5 -176°; C2-N4-C5-N6 -6°; N4-C5-N6-H17 6°; C2-N4-C8-C9 97°; hydrogen bond N6-H···O3 1.85 Å, 0.00
- 2: C1-C2-N4-C5 6°; C2-N4-C5-N6 179°; N4-C5-N6-H17 175°; C2-N4-C8-C9 94°, 4.11
- 3: C1-C2-N4-C5 2°; C2-N4-C5-N6 167°; N4-C5-N6-H17 -172°; C2-N4-C8-C9 89°, 4.30

**CC(=O)N(C(N)=O)c1ncc(Cl)o1**

- 1: C1-C2-N4-C5 -180°; C2-N4-C5-N6 1°; N4-C5-N6-H17 -179°; C2-N4-C8-N9 77°; hydrogen bond N6-H···O3 1.87 Å, 0.00
- 2: C1-C2-N4-C5 -5°; C2-N4-C5-N6 -164°; N4-C5-N6-H17 25°; C2-N4-C8-N9 112°; hydrogen bond N6-H···N9 2.19 Å, 3.29